Computed vibrations (isolated molecules, harmonic)

ClC[C@H]1C=CCC[C@@H]1C1CC1, C10H15Cl:

Harmonic vibrations (cm^-1): 61, 79, 115, 129, 167, 203, 274, 308, 364, 380, 443, 465, 488, 596, 696, 706, 730, 792, 828, 844, 881, 888, 904, 935, 944, 982, 995, 1020, 1052, 1061, 1074, 1082, 1102, 1126, 1138, 1171, 1173, 1201, 1208, 1223, 1247, 1262, 1289, 1296, 1318, 1336, 1379, 1381, 1384, 1429, 1438, 1474, 1484, 1486, 1498, 1518, 1706, 2966, 3012, 3017, 3025, 3064, 3080, 3091, 3133, 3138, 3143, 3143, 3158, 3171, 3224, 3237
Zero-point energy: 143.5 kcal/mol
Entropy at 298.15 K (vibrations below 60 cm^-1 counted as 60): 428.0 J/(mol K)
Rotational constants (GHz): 1.016, 0.945, 0.571

ClC[C@H]1CC=CCC1, C7H11Cl:

Harmonic vibrations (cm^-1): 87, 123, 180, 220, 312, 376, 415, 471, 510, 661, 743, 771, 807, 872, 900, 942, 952, 985, 992, 1067, 1086, 1099, 1137, 1167, 1177, 1212, 1270, 1280, 1296, 1339, 1348, 1379, 1386, 1414, 1427, 1480, 1486, 1491, 1502, 1704, 3001, 3016, 3021, 3034, 3057, 3068, 3075, 3097, 3137, 3154, 3176
Zero-point energy: 104.2 kcal/mol
Entropy at 298.15 K (vibrations below 60 cm^-1 counted as 60): 367.4 J/(mol K)
Rotational constants (GHz): 3.903, 0.935, 0.791